Geometry, computed (isolated molecules, Å, at the energy minimum)

21
C8H10S3
C 1.6356 -0.7106 1.5654
H -2.5672 -1.3567 0.3845
C -2.1572 0.7299 0.6755
H 1.2392 1.0025 -2.7402
C 1.0744 0.1469 -2.0836
C -0.3244 1.6225 -0.6093
S 2.3062 -1.5522 0.0971
H -0.7345 -1.6759 -1.2456
H -2.9536 0.8700 1.3921
H 0.8093 -0.0646 1.2864
C -0.9102 -0.7005 -0.8117
H 0.9417 -0.7433 -2.6941
H 0.3146 2.4538 -0.8790
S 2.6612 -0.0109 -1.1773
C -1.9382 -0.5209 0.1105
H -1.5227 2.7817 0.7368
C -0.0896 0.3668 -1.1729
S 1.1088 -1.9554 2.7545
H 2.4202 -0.1289 2.0431
H 0.0378 -2.3592 2.0608
C -1.3514 1.8048 0.3072
SMILES: SCSSCc1ccccc1

22
C7H12O3
C -0.9957 1.4878 2.2284
O 0.4694 0.6417 0.1445
O 1.4366 1.5788 2.5770
H 1.2364 -2.4200 -2.1879
H 1.4467 -0.9917 -1.1713
C -0.5742 -1.6124 -1.4708
H 0.1904 0.0902 3.3280
H 0.2292 -0.9562 -3.9824
H -1.8784 1.6601 2.8375
H 0.0829 1.6938 4.0528
O -1.4042 0.4050 1.3653
C 0.2012 1.1637 3.1084
H 0.5246 0.4505 -2.9580
H -1.1623 -2.3505 -2.0066
H 1.8828 -0.4853 -3.5885
C -0.5997 0.1003 0.3401
C 0.8317 -1.4357 -1.9475
C 0.8693 -0.5540 -3.1974
H -0.7864 2.3705 1.6249
H 1.4418 1.3075 1.6513
H -2.2350 -1.1901 -0.2569
C -1.2074 -0.9540 -0.4909
SMILES: CC/C=C\C(=O)OCCO

31
C10H19PS
C 1.1252 0.9282 0.4336
C 2.2845 -1.8375 -0.6106
H 1.9326 -0.8264 -2.4498
H -1.7105 3.0992 2.8750
H 1.2741 1.9741 0.7060
C -1.0673 2.7365 2.0738
H -3.5673 1.1567 2.3081
H -0.1340 -1.5220 0.6870
C 1.8145 0.6588 -0.9021
S 1.4443 -3.4083 -0.9888
H -3.2153 -0.2716 1.3457
H 1.5850 0.3316 1.2266
H -1.3821 3.1954 1.1342
C 0.0222 -2.6016 -1.8035
H -0.4375 -0.5330 -2.1806
C -2.9407 0.7695 1.5052
H -0.8435 1.2586 -0.3669
H 1.4334 1.3682 -1.6419
H -1.6255 -1.0955 -0.1306
H -0.8956 -3.0784 -1.4628
C -0.3672 0.5989 0.3721
P -1.1770 0.9018 2.0095
C -0.5627 -0.8533 -0.0664
C 1.5695 -0.7564 -1.4208
H 3.3336 -1.9159 -0.8880
H 2.2228 -1.6482 0.4597
H 0.1074 -2.7324 -2.8808
H -3.1447 1.3374 0.5948
C 0.0838 -1.1267 -1.4230
H 2.8876 0.8428 -0.8150
H -0.0497 3.0494 2.3004
SMILES: CP(C)[C@H]1CC[C@H]2CSC[C@H]2C1

31
C10H19PS
H 4.5531 0.8754 0.2762
H -0.1112 0.7566 -1.9066
C 2.8595 -0.4119 -1.8389
C 3.5425 0.6719 0.6294
H -0.1179 2.0627 0.5942
H 3.3412 1.3458 1.4606
C 0.2330 1.1418 1.0669
H 0.9931 1.4370 1.7916
H -3.3972 -1.2642 2.0163
H 3.8632 -0.2205 -2.2168
P 2.3573 0.9759 -0.7424
H 2.1892 -0.4781 -2.6943
H -0.5424 -0.1418 2.6294
C -0.9279 0.4435 1.7931
H 3.4953 -0.3592 0.9853
H -3.6002 0.4053 1.4632
H -0.0234 -0.9672 -1.5966
S -4.0448 -1.1771 -0.3043
H 2.8586 -1.3670 -1.3093
C -1.7236 -0.4706 0.8520
C -0.2181 -0.0017 -1.1250
C 0.8254 0.2415 -0.0160
H 1.0959 -0.7193 0.4398
H -2.9618 -0.3602 -2.2998
H -1.5922 1.1986 2.2190
H -1.2965 -1.4792 0.8697
C -3.2026 -0.5743 1.1977
H -2.1429 -1.7914 -1.6553
H -2.0336 1.0506 -0.6002
C -1.6552 0.0230 -0.5891
C -2.6157 -0.8459 -1.3897
SMILES: CP(C)[C@H]1CC[C@H]2CSC[C@@H]2C1

31
C10H19PS
H -1.7700 -2.5816 -2.1501
C 0.9246 0.2604 -0.5339
H 0.8814 1.2234 -1.0546
C -1.1358 -0.5601 -1.7181
C -1.3519 0.5817 0.5002
H -1.8979 -1.4608 0.0688
H -2.4523 -1.3781 -3.2578
H -1.4828 1.5680 0.0433
S -0.1647 -1.8951 -3.8265
C 0.3384 -0.8192 -1.4316
H -1.9093 0.5919 1.4379
H 0.4097 -1.7859 -0.9178
C -1.9338 -0.4856 -0.4273
H 0.3922 1.9754 4.1960
H 2.3524 -0.0075 2.6206
H 2.8775 1.6260 3.0703
C -0.0694 1.3901 3.4012
H -0.0192 0.3326 3.6684
C 1.0069 -0.9516 -2.7905
C -1.5701 -1.6520 -2.6832
H 1.9774 0.0514 -0.3337
H 1.1784 0.0299 -3.2332
H 1.9522 -1.4880 -2.7441
C 0.1386 0.3627 0.7784
H 3.1203 1.0590 1.4242
C 2.4410 1.0241 2.2738
P 0.8078 1.7383 1.8229
H -2.9840 -0.2695 -0.6335
H -1.2045 0.4048 -2.2355
H -1.1127 1.6923 3.3316
H 0.2597 -0.5772 1.3335
SMILES: CP(C)[C@H]1CC[C@@H]2CSC[C@H]2C1

31
C10H19PS
H 2.3221 0.1905 0.3960
C 1.3785 0.6388 0.0817
C -2.0711 0.1311 1.3631
H 0.5400 0.6374 2.0696
H -0.6591 3.0259 2.7884
C -1.5393 0.9988 0.2221
C -0.5838 2.0142 0.8554
C 2.5941 -2.1538 -1.1400
H 1.4052 2.1075 1.6662
H -1.5802 -0.5774 -1.2442
H -0.3635 2.8056 0.1321
P 1.2378 -1.2373 -1.9775
C -1.3327 2.6041 2.0442
C 0.7279 1.3517 1.2630
H -0.1290 -3.1598 -1.2684
H -2.3886 1.5502 -0.1907
H 0.2899 -1.2060 0.2495
C 0.4540 -0.4285 -0.5068
S -2.2646 1.2284 2.8037
H 2.2363 -2.6957 -0.2620
C -0.8870 0.1947 -0.9039
H -2.0320 3.3753 1.7257
H -3.0341 -0.3093 1.1134
H 1.6179 1.3697 -0.6984
H -1.3792 -0.6710 1.6148
H -0.7185 0.8622 -1.7551
H 0.5268 -3.3576 -2.9044
C 0.0800 -2.6472 -2.2097
H 3.0224 -2.8678 -1.8429
H 3.3861 -1.4706 -0.8398
H -0.8565 -2.3041 -2.6452
SMILES: CP(C)[C@H]1CC[C@@H]2CSC[C@@H]2C1